Binding of pairs of molecules, calculated (gas phase, best geometry found, against the relaxed molecules far apart, machine-learned potential, ±0.1 kcal/mol):

pair: interaction energy (kcal/mol); closest contact
- CC[C@@H](O)C#N with C1CCOC1: -6.3; H···O 2.42 Å